Calculated electron affinities of radicals (isolated molecules, 298.15 K, ±2 kJ/mol)

radical: anion; electron affinity (kJ/mol)
N#Cc1ccc(C[CH]C=O)cc1: N#Cc1ccc(C[CH-]C=O)cc1; 229.9
C=CC([O])C(O)CSC: C=CC([O-])C(O)CSC; 254.7
C=CC(O)C([O])CSC: C=CC(O)C([O-])CSC; 283.9
N#Cc1ccc(C[N]C(=O)CS)cc1: N#Cc1ccc(C[N-]C(=O)CS)cc1; 345.0
N#Cc1ccc(CNC(=O)[CH]S)cc1: N#Cc1ccc(CNC(=O)[CH-]S)cc1; 216.4
N#Cc1ccc(CNC(=O)C[S])cc1: N#Cc1ccc(CNC(=O)C[S-])cc1; 282.1
[O]C(=O)CCC(=O)C(O)B(O)O: O=C([O-])CCC(=O)C(O)B(O)O; 419.3
O=C(O)[CH]CC(=O)C(O)B(O)O: O=C(O)[CH-]CC(=O)C(O)B(O)O; 250.9
O=C(O)C[CH]C(=O)C(O)B(O)O: O=C(O)C[CH-]C(=O)C(O)B(O)O; 313.9
O=C(O)CCC(=O)[C](O)B(O)O: O=C(O)CCC(=O)[C-](O)B(O)O; 268.4
[O]C(B(O)O)C(=O)CCC(=O)O: O=C(O)CCC(=O)C([O-])B(O)O; 288.2
[O]B(O)C(O)C(=O)CCC(=O)O: O=C(O)CCC(=O)C(O)B([O-])O; 319.9